# Reaction enthalpies from bond strengths, computed (isolated molecules, 298.15 K, bond dissociation enthalpies in kJ/mol, ±2 kJ/mol)

CC#Cc1ccc[nH]1 + ClCl (chlorine) → CC#CCl + Clc1ccc[nH]1: ΔH -24.4 kJ/mol
  broken: C-C in CC#Cc1ccc[nH]1 617.7, Cl-Cl in ClCl (chlorine) 242.0
  formed: C-Cl in CC#CCl 458.8, C-Cl in Clc1ccc[nH]1 425.3

Cc1ccc(CSC(=O)CC(C)(C)C)cc1 + [H][H] (hydrogen) → CC(=O)SCc1ccc(C)cc1 + CC(C)C (isobutane): ΔH -29.6 kJ/mol
  broken: C-C in Cc1ccc(CSC(=O)CC(C)(C)C)cc1 346.1, H-H in [H][H] (hydrogen) 435.4
  formed: C-H in CC(=O)SCc1ccc(C)cc1 406.2, C-H in CC(C)C (isobutane) 404.9

Cc1cocc1S + OO (hydrogen peroxide) → Oc1cocc1S + CO (methanol): ΔH -197.2 kJ/mol
  broken: C-C in Cc1cocc1S 463.9, O-O in OO (hydrogen peroxide) 209.5
  formed: C-O in Oc1cocc1S 486.5, C-O in CO (methanol) 384.1

CC(=O)CC(C)(O)O + Br (hydrogen bromide) → CBr (bromomethane) + CC(=O)CC(O)O: ΔH 45.6 kJ/mol
  broken: C-C in CC(=O)CC(C)(O)O 367.9, Br-H in Br (hydrogen bromide) 364.7
  formed: C-Br in CBr (bromomethane) 293.5, C-H in CC(=O)CC(O)O 393.5

COC(=O)C1CCC(CO)CC1 + F (hydrogen fluoride) → OCC1CCC(F)CC1 + COC=O (methyl formate): ΔH 59.3 kJ/mol
  broken: C-C in COC(=O)C1CCC(CO)CC1 388.6, F-H in F (hydrogen fluoride) 570.3
  formed: C-F in OCC1CCC(F)CC1 483.7, C-H in COC=O (methyl formate) 415.9